# Conformers of CO[C@](O)(CC(C)=O)C(C)(C)C (calculated, gas phase, atoms numbered as in the SMILES, hydrogens last, ±0.4 kJ/mol)

conformer: shape, relative energy (kJ/mol)
1: C1-O2-C3-O4 -12°; O2-C3-O4-H16 -78°; O2-C3-C5-C6 57°; C3-C5-C6-C7 -123°; O2-C3-C9-C10 -62°; hydrogen bond O4-H···O8 1.89 Å, 0.0
2: C1-O2-C3-O4 42°; O2-C3-O4-H16 -143°; O2-C3-C5-C6 165°; C3-C5-C6-C7 143°; O2-C3-C9-C10 -64°; hydrogen bond O4-H···O8 1.82 Å, 5.8
3: C1-O2-C3-O4 61°; O2-C3-O4-H16 55°; O2-C3-C5-C6 96°; C3-C5-C6-C7 87°; O2-C3-C9-C10 -55°, 13.0
4: C1-O2-C3-O4 61°; O2-C3-O4-H16 62°; O2-C3-C5-C6 -173°; C3-C5-C6-C7 -71°; O2-C3-C9-C10 69°, 13.3
5: C1-O2-C3-O4 61°; O2-C3-O4-H16 56°; O2-C3-C5-C6 -54°; C3-C5-C6-C7 -127°; O2-C3-C9-C10 -60°, 17.1